A relaxed molecule, calculated positions (Å). Atoms in the order of the SMILES, hydrogens last

22
C7H13FSi
F 1.882 1.138 -2.065
C 1.842 0.298 -0.956
C 0.710 0.711 -0.039
C 0.770 -0.088 1.266
C 0.572 -1.585 1.034
C -0.546 -1.858 0.072
C -1.082 -0.920 -0.716
C -0.649 0.517 -0.731
Si -1.999 1.612 -0.009
H 2.806 0.381 -0.452
H 1.708 -0.718 -1.327
H 0.863 1.770 0.189
H 1.721 0.093 1.770
H -0.015 0.274 1.930
H 0.370 -2.080 1.985
H 1.492 -2.042 0.655
H -0.916 -2.874 0.007
H -1.886 -1.196 -1.389
H -0.555 0.843 -1.773
H -2.185 1.334 1.430
H -3.275 1.359 -0.709
H -1.627 3.033 -0.174

SMILES: FC[C@@H]1CCC=C[C@H]1[SiH3]